Bond strengths (calculated, gas phase, 298.15 K, machine-learned potential, ±0.5 kcal/mol)

CSc1cccc(C#N)c1N(C)C

bond: radicals formed | bond dissociation enthalpy (kcal/mol)
C-S: methyl radical, [CH3] + CN(C)c1c([S])cccc1C#N | 65.4
C-N: C[N]c1c(C#N)cccc1SC + methyl radical, [CH3] | 69.8
C-S: C[S] + CN(C)c1[c]cccc1C#N | 82.1
C-H: [CH2]N(C)c1c(C#N)cccc1SC + hydrogen atom, [H] | 90.8
C-N: CSc1[c]c(C#N)ccc1 + C[N]C | 91.6
C-H: [CH2]Sc1cccc(C#N)c1N(C)C + hydrogen atom, [H] | 95.2
C-H: CSc1[c]ccc(C#N)c1N(C)C + hydrogen atom, [H] | 112.8
C-H: CSc1c[c]cc(C#N)c1N(C)C + hydrogen atom, [H] | 113.7
C-H: CSc1cc[c]c(C#N)c1N(C)C + hydrogen atom, [H] | 113.8
C-C: CSc1ccc[c]c1N(C)C + [C]#N | 130.1

COc1ncc(C(C)(C)C(C)(C)C)cc1Oc1ccccc1

C-O: methyl radical, [CH3] + CC(C)(C)C(C)(C)c1cnc([O])c(Oc2ccccc2)c1 | 67.9
C-C: COc1ncc([C](C)C)cc1Oc1ccccc1 + tert-butyl radical, C[C](C)C | 67.9
C-O: COc1ncc(C(C)(C)C(C)(C)C)cc1[O] + phenyl radical, [c]1ccccc1 | 77.5
C-C: COc1ncc([C](C)C(C)(C)C)cc1Oc1ccccc1 + methyl radical, [CH3] | 79.5
C-O: COc1[c]cc(C(C)(C)C(C)(C)C)cn1 + phenoxy radical, [O]c1ccccc1 | 80.6
C-C: COc1ncc(C(C)(C)[C](C)C)cc1Oc1ccccc1 + methyl radical, [CH3] | 83.0
C-C: COc1nc[c]cc1Oc1ccccc1 + C[C](C)C(C)(C)C | 98.1
C-H: [CH2]Oc1ncc(C(C)(C)C(C)(C)C)cc1Oc1ccccc1 + hydrogen atom, [H] | 98.5
C-H: [CH2]C(C)(c1cnc(OC)c(Oc2ccccc2)c1)C(C)(C)C + hydrogen atom, [H] | 100.9
C-H: [CH2]C(C)(C)C(C)(C)c1cnc(OC)c(Oc2ccccc2)c1 + hydrogen atom, [H] | 101.1
C-O: methoxy radical, C[O] + CC(C)(C)C(C)(C)c1cn[c]c(Oc2ccccc2)c1 | 102.9
C-H: COc1n[c]c(C(C)(C)C(C)(C)C)cc1Oc1ccccc1 + hydrogen atom, [H] | 106.7
C-H: COc1ncc(C(C)(C)C(C)(C)C)[c]c1Oc1ccccc1 + hydrogen atom, [H] | 112.0
C-H: COc1ncc(C(C)(C)C(C)(C)C)cc1Oc1c[c]ccc1 + hydrogen atom, [H] | 112.4
C-H: COc1ncc(C(C)(C)C(C)(C)C)cc1Oc1[c]cccc1 + hydrogen atom, [H] | 113.4
C-H: COc1ncc(C(C)(C)C(C)(C)C)cc1Oc1cc[c]cc1 + hydrogen atom, [H] | 113.6

CC#CC=CB(O)O

C-H: [CH2]C#CC=CB(O)O + hydrogen atom, [H] | 89.4
C-H: CC#C[C]=CB(O)O + hydrogen atom, [H] | 99.8
C-H: CC#CC=[C]B(O)O + hydrogen atom, [H] | 109.2
O-H: CC#CC=CB([O])O + hydrogen atom, [H] | 116.7
C-B: [CH]=CC#CC + O[B]O | 120.5
C-C: methyl radical, [CH3] + [C]#CC=CB(O)O | 124.0
C-C: [C]#CC + [CH]=CB(O)O | 138.0
B-O: CC#CC=C[B]O + hydroxyl radical, [OH] | 151.6

N#CC1CCC(CO)CC1

C-C: N#CC1CC[CH]CC1 + [CH2]O | 86.2
C-H: N#C[C]1CCC(CO)CC1 + hydrogen atom, [H] | 90.7
C-O: [CH2]C1CCC(C#N)CC1 + hydroxyl radical, [OH] | 94.5
C-H: N#CC1CCC([CH]O)CC1 + hydrogen atom, [H] | 95.3
C-H: N#CC1CC[C](CO)CC1 + hydrogen atom, [H] | 98.0
C-H: N#CC1C[CH]C(CO)CC1 + hydrogen atom, [H] | 99.6
C-H: N#CC1[CH]CC(CO)CC1 + hydrogen atom, [H] | 100.5
O-H: N#CC1CCC(C[O])CC1 + hydrogen atom, [H] | 104.8
C-C: [C]#N + OCC1CC[CH]CC1 | 120.9